## Enthalpies of homolysis, calculated (gas phase, 298.15 K, machine-learned potential, ±2 kJ/mol)

### CCOc1cccc(SCC2Cc3cnsc32)c1

bond	radicals formed	enthalpy of homolysis (kJ/mol)
C-C	methyl radical, [CH3] + [CH2]Oc1cccc(SCC2Cc3cnsc32)c1	379.1
C-O	ethyl radical, [CH2]C + [O]c1cccc(SCC2Cc3cnsc32)c1	289.5
C-O	CC[O] + [c]1cccc(SCC2Cc3cnsc32)c1	434.1
C-S	CCOc1c[c]ccc1 + [S]CC1Cc2cnsc21	373.6
C-S	CCOc1cccc([S])c1 + [CH2]C1Cc2cnsc21	289.7
C-C	[CH2]Sc1cccc(OCC)c1 + [CH]1Cc2cnsc21	327.0
C-H	[CH2]COc1cccc(SCC2Cc3cnsc32)c1 + hydrogen atom, [H]	430.8
C-H	C[CH]Oc1cccc(SCC2Cc3cnsc32)c1 + hydrogen atom, [H]	403.5
C-H	CCOc1[c]ccc(SCC2Cc3cnsc32)c1 + hydrogen atom, [H]	479.0
C-H	CCOc1c[c]cc(SCC2Cc3cnsc32)c1 + hydrogen atom, [H]	470.2
C-H	CCOc1cc[c]c(SCC2Cc3cnsc32)c1 + hydrogen atom, [H]	475.7
C-H	CCOc1cccc(S[CH]C2Cc3cnsc32)c1 + hydrogen atom, [H]	394.4
C-H	CCOc1cccc(SC[C]2Cc3cnsc32)c1 + hydrogen atom, [H]	372.8
C-H	CCOc1cccc(SCC2[CH]c3cnsc32)c1 + hydrogen atom, [H]	402.4
C-H	CCOc1cccc(SCC2Cc3[c]nsc32)c1 + hydrogen atom, [H]	462.2
C-H	CCOc1[c]c(SCC2Cc3cnsc32)ccc1 + hydrogen atom, [H]	474.8

### CCC1CCN(SC)CC1

bond	radicals formed	enthalpy of homolysis (kJ/mol)
C-C	methyl radical, [CH3] + [CH2]C1CCN(SC)CC1	374.0
C-C	ethyl radical, [CH2]C + CSN1CC[CH]CC1	369.2
N-S	CCC1CC[N]CC1 + C[S]	261.1
C-S	CCC1CCN([S])CC1 + methyl radical, [CH3]	241.6
C-H	[CH2]CC1CCN(SC)CC1 + hydrogen atom, [H]	422.4
C-H	C[CH]C1CCN(SC)CC1 + hydrogen atom, [H]	413.2
C-H	CC[C]1CCN(SC)CC1 + hydrogen atom, [H]	409.8
C-H	CCC1[CH]CN(SC)CC1 + hydrogen atom, [H]	420.9
C-H	CCC1C[CH]N(SC)CC1 + hydrogen atom, [H]	388.2
C-H	[CH2]SN1CCC(CC)CC1 + hydrogen atom, [H]	393.3